Calculated conformers of CC(C)/C=C/c1cccc(-c2ccc(F)cc2)c1 (gas phase, atoms numbered as in the SMILES, hydrogens last, machine-learned potential, ±0.1 kcal/mol)

conformer,shape,ΔE (kcal/mol)
1,C1-C2-C4-C5 -118°; C4-C5-C6-C7 -168°; C9-C10-C11-C12 40°,0.00
2,C1-C2-C4-C5 -117°; C4-C5-C6-C7 -158°; C9-C10-C11-C12 -38°,0.09
3,C1-C2-C4-C5 -115°; C4-C5-C6-C7 21°; C9-C10-C11-C12 -141°,0.13
4,C1-C2-C4-C5 2°; C4-C5-C6-C7 168°; C9-C10-C11-C12 -141°,0.36
5,C1-C2-C4-C5 6°; C4-C5-C6-C7 23°; C9-C10-C11-C12 38°,0.48